# Bond strengths (calculated, isolated molecules, 298.15 K, some bonds left out, ±0.5 kcal/mol)

## CC(=O)c1cscc1C(=O)O

| bond | radicals formed | bond dissociation enthalpy (kcal/mol) |
| --- | --- | --- |
| C-C | [CH3] + O=[C]c1cscc1C(=O)O | 87.5 |
| C-H | [CH2]C(=O)c1cscc1C(=O)O + [H] | 97.1 |
| C-C | C[C]=O + O=C(O)c1[c]csc1 | 100.6 |
| C-C | CC(=O)c1[c]csc1 + O=[C]O | 107.8 |
| C-O | CC(=O)c1cscc1[C]=O + [OH] | 110.7 |
| O-H | CC(=O)c1cscc1C([O])=O + [H] | 112.8 |
| C-H | CC(=O)c1[c]scc1C(=O)O + [H] | 116.7 |
| C-H | CC(=O)c1cs[c]c1C(=O)O + [H] | 120.1 |

## CN(C)C(Cl)CCOC(F)(F)F

| bond | radicals formed | bond dissociation enthalpy (kcal/mol) |
| --- | --- | --- |
| C-N | [CH3] + C[N]C(Cl)CCOC(F)(F)F | 82.7 |
| C-Cl | CN(C)[CH]CCOC(F)(F)F + [Cl] | 83.4 |
| C-N | C[N]C + FC(F)(F)OCC[CH]Cl | 83.8 |
| C-C | CN(C)[CH]Cl + [CH2]COC(F)(F)F | 88.6 |
| C-H | [CH2]N(C)C(Cl)CCOC(F)(F)F + [H] | 94.4 |
| C-H | CN(C)[C](Cl)CCOC(F)(F)F + [H] | 97.7 |
| C-O | [CH2]CC(Cl)N(C)C + [O]C(F)(F)F | 99.5 |
| C-H | CN(C)C(Cl)C[CH]OC(F)(F)F + [H] | 99.5 |
| C-O | CN(C)C(Cl)CC[O] + F[C](F)F | 104.9 |
| C-F | CN(C)C(Cl)CCO[C](F)F + [F] | 128.2 |

## C#CCC=CO

| bond | radicals formed | bond dissociation enthalpy (kcal/mol) |
| --- | --- | --- |
| C-H | C#C[CH]C=CO + [H] | 77.7 |
| O-H | C#CCC=C[O] + [H] | 82.5 |
| C-C | C#C[CH2] + [CH]=CO | 89.9 |
| C-C | [C]#C + [CH2]C=CO | 107.8 |
| C-O | [CH]=CCC#C + [OH] | 109.3 |
| C-H | C#CCC=[C]O + [H] | 109.4 |
| C-H | C#CC[C]=CO + [H] | 111.3 |
| C-H | [C]#CCC=CO + [H] | 133.4 |

## COCC1CC(=O)N1

| bond | radicals formed | bond dissociation enthalpy (kcal/mol) |
| --- | --- | --- |
| C-O | [CH3] + [O]CC1CC(=O)N1 | 85.0 |
| C-O | C[O] + [CH2]C1CC(=O)N1 | 85.9 |
| C-C | [CH2]OC + O=C1C[CH]N1 | 86.9 |
| C-H | CO[CH]C1CC(=O)N1 + [H] | 95.3 |
| C-H | [CH2]OCC1CC(=O)N1 + [H] | 96.8 |
| C-H | COC[C]1CC(=O)N1 + [H] | 98.5 |
| C-H | COCC1[CH]C(=O)N1 + [H] | 101.7 |
| N-H | COCC1CC(=O)[N]1 + [H] | 109.7 |

## CS(=O)(=O)N1CCC(F)CC1

| bond | radicals formed | bond dissociation enthalpy (kcal/mol) |
| --- | --- | --- |
| N-S | C[S](=O)=O + FC1CC[N]CC1 | 72.7 |
| C-S | [CH3] + O=[S](=O)N1CCC(F)CC1 | 73.9 |
| C-H | CS(=O)(=O)N1[CH]CC(F)CC1 + [H] | 95.6 |
| C-H | CS(=O)(=O)N1CC[C](F)CC1 + [H] | 99.4 |
| C-H | CS(=O)(=O)N1C[CH]C(F)CC1 + [H] | 102.1 |
| C-H | [CH2]S(=O)(=O)N1CCC(F)CC1 + [H] | 103.5 |
| C-F | CS(=O)(=O)N1CC[CH]CC1 + [F] | 115.4 |

## OC(Cl)c1ccco1

| bond | radicals formed | bond dissociation enthalpy (kcal/mol) |
| --- | --- | --- |
| C-Cl | O[CH]c1ccco1 + [Cl] | 67.5 |
| C-O | [OH] + Cl[CH]c1ccco1 | 81.5 |
| C-H | O[C](Cl)c1ccco1 + [H] | 84.5 |
| C-C | O[CH]Cl + [c]1ccco1 | 106.5 |
| O-H | [O]C(Cl)c1ccco1 + [H] | 107.3 |
| C-H | OC(Cl)c1c[c]co1 + [H] | 120.2 |
| C-H | OC(Cl)c1cc[c]o1 + [H] | 120.4 |
| C-H | OC(Cl)c1[c]cco1 + [H] | 120.5 |